Geometry of FC(F)(F)c1cc2ccccc2c(Cl)n1, C10H5ClF3N, calculated (isolated molecules, Å, at the energy minimum)

Rotational constants (GHz): 0.848, 0.383, 0.277

20
FC(F)(F)c1cc2ccccc2c(Cl)n1
F 1.00 -3.61 -1.81
C 1.73 -2.54 -1.50
F 2.42 -2.19 -2.58
F 2.61 -2.92 -0.56
C 0.86 -1.41 -1.00
C 1.00 -0.89 0.25
C 0.15 0.18 0.63
C 0.22 0.78 1.90
C -0.62 1.82 2.23
C -1.57 2.29 1.29
C -1.66 1.71 0.05
C -0.81 0.65 -0.30
C -0.83 -0.01 -1.57
Cl -1.98 0.51 -2.76
N -0.05 -0.98 -1.92
H 1.74 -1.27 0.93
H 0.95 0.42 2.61
H -0.55 2.28 3.20
H -2.22 3.11 1.56
H -2.39 2.07 -0.67